# Heats of reaction, computed (isolated molecules, 298.15 K, from a machine-learned potential, ±0.04 eV)

reaction: ΔH (eV)
- C[Si](C)(C)n1cccc1 + O[N+](=O)[O-] = C[Si](C)(C)n1ccc([N+](=O)[O-])c1 + O: -1.385
- C[Si](C)(C)n1cccc1 + ClCl = C[Si](C)(CCl)n1cccc1 + Cl: -1.098
- C[Si](C)(C)n1cccc1 + O[N+](=O)[O-] = C[Si](C)(C)n1cccc1[N+](=O)[O-] + O: -1.387
- C[Si](C)(C)n1cccc1 + ClCl = C[Si](C)(C)n1ccc(Cl)c1 + Cl: -1.208
- C[Si](C)(C)n1cccc1 + ClCl = C[Si](C)(C)n1cccc1Cl + Cl: -1.220
- CS(=O)(=O)N1CCN(C(N)=O)CC1 + ClCl = NC(=O)N1CCN(S(=O)(=O)CCl)CC1 + Cl: -0.987
- CS(=O)(=O)N1CCN(C(N)=O)CC1 + ClCl = CS(=O)(=O)N1CCN(C(N)=O)C(Cl)C1 + Cl: -1.374
- CS(=O)(=O)N1CCN(C(N)=O)CC1 + O = CS(=O)(=O)N1CCN(C(=O)O)CC1 + N: -0.060
- O=C(CC(=O)c1ccccc1)Oc1ccccc1 + NO = O=C(CC(=NO)c1ccccc1)Oc1ccccc1 + O: -0.483
- O=C(CC(=O)c1ccccc1)Oc1ccccc1 + CO = COC(O)(CC(=O)Oc1ccccc1)c1ccccc1: -0.500
- O=C(CC(=O)c1ccccc1)Oc1ccccc1 + ClCl = O=C(CC(=O)c1ccc(Cl)cc1)Oc1ccccc1 + Cl: -1.265
- O=C(CC(=O)c1ccccc1)Oc1ccccc1 + ClCl = O=C(CC(=O)c1ccccc1Cl)Oc1ccccc1 + Cl: -1.103
- O=C(CC(=O)c1ccccc1)Oc1ccccc1 + C = CC(=O)Oc1ccccc1 + CC(=O)c1ccccc1: 0.021
- O=C(CC(=O)c1ccccc1)Oc1ccccc1 + O = O=C(CC(O)(O)c1ccccc1)Oc1ccccc1: -0.301
- O=C(CC(=O)c1ccccc1)Oc1ccccc1 + O[N+](=O)[O-] = O=C(CC(=O)c1ccccc1)Oc1ccc([N+](=O)[O-])cc1 + O: -1.297
- O=C(CC(=O)c1ccccc1)Oc1ccccc1 + O = O=C(O)CC(=O)c1ccccc1 + Oc1ccccc1: -0.065